**Computed enthalpies of homolysis (isolated molecules, 298.15 K, ±0.4 kcal/mol)**

**CC(S)CC=O**

bond: radicals formed, enthalpy of homolysis (kcal/mol)
- C-S: C[CH]CC=O + [SH] (sulfanyl radical), 74.2
- C-C: C[CH]S + [CH2]C=O, 77.1
- C-C: [CH2]C(C)S + [CH]=O (formyl radical), 83.1
- C-C: [CH3] (methyl radical) + O=CC[CH]S, 84.2
- S-H: CC([S])CC=O + [H] (hydrogen atom), 88.3
- C-H: CC(S)C[C]=O + [H] (hydrogen atom), 89.8
- C-H: CC(S)[CH]C=O + [H] (hydrogen atom), 90.1
- C-H: C[C](S)CC=O + [H] (hydrogen atom), 93.6
- C-H: [CH2]C(S)CC=O + [H] (hydrogen atom), 101.7

**CC([SiH3])CC=O**

- C-C: C[CH][SiH3] + [CH2]C=O, 77.8
- C-C: [CH2]C(C)[SiH3] + [CH]=O (formyl radical), 81.2
- C-Si: C[CH]CC=O + [SiH3], 82.1
- C-C: [CH3] (methyl radical) + O=CC[CH][SiH3], 84.3
- C-H: CC([SiH3])[CH]C=O + [H] (hydrogen atom), 87.4
- C-H: CC([SiH3])C[C]=O + [H] (hydrogen atom), 89.0
- Si-H: CC([SiH2])CC=O + [H] (hydrogen atom), 92.6
- C-H: C[C]([SiH3])CC=O + [H] (hydrogen atom), 94.7
- C-H: [CH2]C([SiH3])CC=O + [H] (hydrogen atom), 99.5

**CCC(Br)CC=O**

- C-Br: CC[CH]CC=O + [Br] (bromine atom), 70.9
- C-C: [CH2]C(Br)CC + [CH]=O (formyl radical), 80.9
- C-C: CC[CH]Br + [CH2]C=O, 81.9
- C-H: CCC(Br)C[C]=O + [H] (hydrogen atom), 89.3
- C-C: [CH2]C (ethyl radical) + O=CC[CH]Br, 89.4
- C-C: [CH3] (methyl radical) + [CH2]C(Br)CC=O, 89.6
- C-H: CCC(Br)[CH]C=O + [H] (hydrogen atom), 90.6
- C-H: C[CH]C(Br)CC=O + [H] (hydrogen atom), 96.7
- C-H: CC[C](Br)CC=O + [H] (hydrogen atom), 98.4
- C-H: [CH2]CC(Br)CC=O + [H] (hydrogen atom), 102.0

**CCC(C)CC=O**

- C-C: C[CH]CC + [CH2]C=O, 80.8
- C-C: [CH2]C(C)CC + [CH]=O (formyl radical), 83.7
- C-C: [CH2]C (ethyl radical) + C[CH]CC=O, 86.8
- C-C: CC[CH]CC=O + [CH3] (methyl radical), 88.0
- C-H: CCC(C)C[C]=O + [H] (hydrogen atom), 89.0
- C-C: [CH3] (methyl radical) + [CH2]C(C)CC=O, 89.2
- C-H: CCC(C)[CH]C=O + [H] (hydrogen atom), 90.7
- C-H: CC[C](C)CC=O + [H] (hydrogen atom), 96.8
- C-H: C[CH]C(C)CC=O + [H] (hydrogen atom), 98.7
- C-H: [CH2]CC(C)CC=O + [H] (hydrogen atom), 100.6
- C-H: [CH2]C(CC)CC=O + [H] (hydrogen atom), 101.5

**CCC(CC=O)C(N)=O**

- C-C: CC[CH]C(N)=O + [CH2]C=O, 78.8
- C-C: [CH2]C (ethyl radical) + NC(=O)[CH]CC=O, 84.5
- C-C: [CH2]C(CC)C(N)=O + [CH]=O (formyl radical), 86.2
- C-C: CC[CH]CC=O + N[C]=O, 88.1
- C-H: CCC([CH]C=O)C(N)=O + [H] (hydrogen atom), 90.1
- C-H: CCC(C[C]=O)C(N)=O + [H] (hydrogen atom), 90.3
- C-C: [CH3] (methyl radical) + [CH2]C(CC=O)C(N)=O, 90.7
- C-H: CC[C](CC=O)C(N)=O + [H] (hydrogen atom), 93.7
- C-H: C[CH]C(CC=O)C(N)=O + [H] (hydrogen atom), 99.9
- C-N: CCC([C]=O)CC=O + [NH2] (amino radical), 101.2
- C-H: [CH2]CC(CC=O)C(N)=O + [H] (hydrogen atom), 101.6
- N-H: CCC(CC=O)C([NH])=O + [H] (hydrogen atom), 112.8

**CCC(CC=O)S(C)=O**

- C-S: CC[CH]CC=O + C[S]=O, 53.1
- C-S: CCC(CC=O)[S]=O + [CH3] (methyl radical), 53.8
- C-C: CC[CH]S(C)=O + [CH2]C=O, 80.7
- C-C: [CH2]C(CC)S(C)=O + [CH]=O (formyl radical), 81.3
- C-C: [CH2]C (ethyl radical) + CS(=O)[CH]CC=O, 86.6
- C-C: [CH3] (methyl radical) + [CH2]C(CC=O)S(C)=O, 87.6
- C-H: CCC([CH]C=O)S(C)=O + [H] (hydrogen atom), 88.5
- C-H: CCC(C[C]=O)S(C)=O + [H] (hydrogen atom), 90.0
- C-H: CC[C](CC=O)S(C)=O + [H] (hydrogen atom), 95.7
- C-H: C[CH]C(CC=O)S(C)=O + [H] (hydrogen atom), 96.7
- C-H: [CH2]S(=O)C(CC)CC=O + [H] (hydrogen atom), 100.1
- C-H: [CH2]CC(CC=O)S(C)=O + [H] (hydrogen atom), 101.7

**CCC([SiH3])CC=O**

- C-C: CC[CH][SiH3] + [CH2]C=O, 77.8
- C-C: [CH2]C([SiH3])CC + [CH]=O (formyl radical), 80.6
- C-Si: CC[CH]CC=O + [SiH3], 81.9
- C-C: [CH2]C (ethyl radical) + O=CC[CH][SiH3], 82.8
- C-H: CCC([SiH3])[CH]C=O + [H] (hydrogen atom), 86.6
- C-C: [CH3] (methyl radical) + [CH2]C([SiH3])CC=O, 87.0
- C-H: CCC([SiH3])C[C]=O + [H] (hydrogen atom), 89.1
- Si-H: CCC([SiH2])CC=O + [H] (hydrogen atom), 92.5
- C-H: CC[C]([SiH3])CC=O + [H] (hydrogen atom), 94.4
- C-H: C[CH]C([SiH3])CC=O + [H] (hydrogen atom), 95.8
- C-H: [CH2]CC([SiH3])CC=O + [H] (hydrogen atom), 101.0

**CN(C)CC(O)CC=O**

- C-N: [CH3] (methyl radical) + C[N]CC(O)CC=O, 77.8
- C-C: CN(C)C[CH]O + [CH2]C=O, 78.6
- C-C: [CH2]N(C)C + O=CC[CH]O, 78.9
- C-N: C[N]C + [CH2]C(O)CC=O, 80.9
- C-C: [CH2]C(O)CN(C)C + [CH]=O (formyl radical), 84.5
- C-H: CN(C)CC(O)C[C]=O + [H] (hydrogen atom), 89.4
- C-H: CN(C)CC(O)[CH]C=O + [H] (hydrogen atom), 91.4
- C-H: CN(C)C[C](O)CC=O + [H] (hydrogen atom), 92.3
- C-H: [CH2]N(C)CC(O)CC=O + [H] (hydrogen atom), 93.4
- C-H: CN(C)[CH]C(O)CC=O + [H] (hydrogen atom), 94.5
- C-O: CN(C)C[CH]CC=O + [OH] (hydroxyl radical), 97.1
- O-H: CN(C)CC([O])CC=O + [H] (hydrogen atom), 105.4